Electron affinities of radicals (calculated, isolated molecules, 298.15 K, ±2 kJ/mol)

radical,anion,electron affinity (kJ/mol)
C=C([O])Cc1ccccc1,C=C([O-])Cc1ccccc1,196